## Tautomers, computed (isolated molecules, 298.15 K, machine-learned potential, ±2 kJ/mol)

tautomer A: tautomer B; ΔH (A to B) (kJ/mol); ΔG (A to B) (kJ/mol)
CN(C)c1ccc(N)[nH]1: CN(C)C1=NC(N)=CC1; -11.7; -9.5
CN(C)c1ccc(N)[nH]1: CN(C)C1=CCC(=N)N1; 8.8; 13.2
CN(C)c1ccc(N)[nH]1: CN(C)C1=CCC(N)=N1; -9.3; -5.2
CN(C)c1ccc(N)[nH]1: CN(C)C1=NC(=N)CC1; -43.1; -43.5
CN(C)c1ccc(O)[nH]1: CN(C)C1=CCC(=O)N1; -53.4; -51.5
CN(C)c1ccc(O)[nH]1: CN(C)C1=NC(=O)CC1; -93.1; -95.7
CN(C)c1ccc(O)[nH]1: CN(C)C1=CCC(O)=N1; -16.0; -13.0
CN(C)c1ccc(O)[nH]1: CN(C)C1=NC(O)=CC1; -19.1; -18.7
COC(=O)c1ccc(C(C)C)[nH]1: COC(=O)C1C=CC(C(C)C)=N1; 87.0; 85.9
COC(=O)c1ccc(C(C)C)[nH]1: COC(O)=c1ccc(=C(C)C)[nH]1; 186.0; 180.3
COC(=O)c1ccc(C(C)C)[nH]1: COC(O)=C1C=CC(C(C)C)=N1; 107.8; 108.2
COC(=O)c1ccc(C(C)C)[nH]1: COC(=O)C1C=CC(=C(C)C)N1; 99.7; 97.3
COC(=O)c1ccc(C(F)(F)F)[nH]1: COC(O)=C1C=CC(C(F)(F)F)=N1; 101.6; 102.6
COC(=O)c1ccc(C(F)(F)F)[nH]1: COC(=O)C1C=CC(C(F)(F)F)=N1; 98.0; 97.1
COC(=O)c1ccc(C)[nH]1: COC(O)=C1C=CC(C)=N1; 107.6; 108.2
COC(=O)c1ccc(C)[nH]1: C=c1ccc(=C(O)OC)[nH]1; 194.3; 193.1
COC(=O)c1ccc(C)[nH]1: COC(=O)C1C=CC(C)=N1; 87.7; 87.9
COC(=O)c1ccc(C)[nH]1: C=C1C=CC(C(=O)OC)N1; 109.8; 111.8
COC(=O)c1ccc(C2CC2)[nH]1: COC(=O)C1C=CC(=C2CC2)N1; 149.1; 147.5
COC(=O)c1ccc(C2CC2)[nH]1: COC(O)=C1C=CC(C2CC2)=N1; 102.8; 103.5
COC(=O)c1ccc(C2CC2)[nH]1: COC(=O)C1C=CC(C2CC2)=N1; 82.3; 81.9
COC(=O)c1ccc(C2CC2)[nH]1: COC(O)=c1ccc(=C2CC2)[nH]1; 234.2; 229.4
COC(=O)c1ccc(F)[nH]1: COC(O)=C1C=CC(F)=N1; 81.2; 82.1
COC(=O)c1ccc(F)[nH]1: COC(=O)C1C=CC(F)=N1; 60.8; 60.1
COC(=O)c1ccc(OC(C)=O)[nH]1: C=C(O)OC1=NC(C(=O)OC)C=C1; 149.9; 153.8
COC(=O)c1ccc(OC(C)=O)[nH]1: C=C(O)OC1=NC(=C(O)OC)C=C1; 188.2; 191.3
COC(=O)c1ccc(OC(C)=O)[nH]1: COC(=O)C1C=CC(OC(C)=O)=N1; 72.8; 72.0
COC(=O)c1ccc(OC(C)=O)[nH]1: COC(O)=C1C=CC(OC(C)=O)=N1; 95.6; 96.2